Calculated positions (nm) and forces (kJ/mol/nm, ±9), distorted molecules. Atoms in the order of the SMILES, hydrogens last

**O=[N+]([O-])c1ccc([C@H]2CO2)[nH]1**

Energy above the relaxed shape: 120.3 kJ/mol

atom x y z Fx Fy Fz
O1 0.3265 -0.1998 -0.0781 -23 18 37
N2 0.2656 -0.1221 -0.0059 94 -14 -40
O3 0.3065 -0.0772 0.1011 -13 -12 -27
C4 0.1368 -0.0798 -0.0482 64 65 87
C5 0.0660 -0.1108 -0.1619 -48 81 77
C6 -0.0549 -0.0381 -0.1528 -219 93 -43
C7 -0.0520 0.0332 -0.0343 2339 -1706 157
C8 -0.1380 0.1120 0.0416 -5599 4488 -6938
C9 -0.1982 0.1003 0.1650 -744 -1181 3109
O10 -0.1006 0.2009 0.1362 1608 592 1805
N11 0.0653 0.0066 0.0288 750 -569 -320
H12 0.0985 -0.1771 -0.2398 -5 12 -15
H13 -0.1354 -0.0379 -0.2242 -17 -2 11
H14 -0.2158 0.1756 -0.0407 1874 -1879 1842
H15 -0.1608 0.0148 0.2196 -15 173 665
H16 -0.2952 0.1381 0.1945 -57 -130 -413
H17 0.0987 0.0504 0.1130 7 -28 6

**CC[C@H](CN)CS(C)(=O)=O**

Energy above the relaxed shape: 174.4 kJ/mol

atom x y z Fx Fy Fz
C1 -0.0478 -0.1250 -0.2078 130 499 -8091
C2 -0.0843 0.0100 -0.1737 -376 1217 2316
C3 -0.1072 0.0000 -0.0228 -326 1098 720
C4 -0.1471 0.1362 0.0340 9 -90 177
N5 -0.1655 0.1312 0.1790 -38 30 9
C6 0.0073 -0.0656 0.0551 21 49 46
S7 0.1583 0.0279 0.0629 -37 6 63
C8 0.2688 -0.0836 0.1441 9 -16 -1
O9 0.1384 0.1402 0.1507 15 -3 -22
O10 0.2083 0.0502 -0.0698 -5 -1 -32
H11 -0.1191 -0.2004 -0.2144 -1177 -1270 946
H12 0.0518 -0.1548 -0.2115 1546 -498 948
H13 -0.0480 -0.1115 -0.3487 80 -518 3072
H14 -0.1767 0.0484 -0.2176 82 -369 -134
H15 -0.0065 0.0836 -0.1940 75 -233 -86
H16 -0.1918 -0.0675 -0.0057 10 12 -42
H17 -0.2416 0.1642 -0.0124 -22 2 -8
H18 -0.0730 0.2108 0.0037 12 9 -3
H19 -0.0776 0.1532 0.2241 8 6 8
H20 -0.2315 0.2019 0.2080 -8 25 32
H21 -0.0231 -0.0804 0.1587 -19 17 14
H22 0.0338 -0.1619 0.0115 6 13 67
H23 0.2836 -0.1714 0.0819 -1 10 8
H24 0.2286 -0.1099 0.2416 -2 4 -4
H25 0.3621 -0.0289 0.1554 3 0 -2

**CC(=O)C(=O)CC(=O)C(F)(F)F**

Energy above the relaxed shape: 279.5 kJ/mol

atom x y z Fx Fy Fz
C1 -0.1250 -0.0135 -0.2693 -2373 -878 333
C2 -0.1022 -0.0034 -0.1231 703 -1316 -1454
O3 -0.1520 0.0765 -0.0519 -1233 1832 1612
C4 -0.0043 -0.0998 -0.0642 278 -3066 -110
O5 0.0343 -0.1971 -0.1330 -482 2314 1755
C6 0.0220 -0.0810 0.0858 7305 -1586 -2450
C7 0.1203 0.0531 0.0935 -6448 -6181 4543
O8 0.1524 0.0954 -0.0069 3125 3623 -3707
C9 0.1135 0.1043 0.2425 -4386 -7607 986
F10 -0.0142 0.1286 0.2961 1510 -1016 -1508
F11 0.1614 -0.0089 0.3314 -636 2883 -2260
F12 0.1724 0.2046 0.2513 5410 7375 1766
H13 -0.2012 0.0596 -0.2945 263 263 -208
H14 -0.1647 -0.1124 -0.3039 750 675 480
H15 -0.0309 0.0064 -0.3086 1433 264 -1337
H16 -0.0537 -0.0738 0.1483 -3707 518 2462
H17 0.0905 -0.1727 0.1236 -1513 1902 -902